Bond strengths (calculated, isolated molecules, 298.15 K, machine-learned potential, ±3 kJ/mol):

NC(=O)C1CCCC1C=NO

bond	radicals formed	bond dissociation enthalpy (kJ/mol)
N-H	[NH]C(=O)C1CCCC1C=NO + hydrogen atom, [H]	480
C-H	NC(=O)C1CCCC1[C]=NO + hydrogen atom, [H]	439
C-N	amino radical, [NH2] + O=[C]C1CCCC1C=NO	422
C-H	NC(=O)C1[CH]CCC1C=NO + hydrogen atom, [H]	415
C-H	NC(=O)C1CC[CH]C1C=NO + hydrogen atom, [H]	414
C-H	NC(=O)C1C[CH]CC1C=NO + hydrogen atom, [H]	413
C-C	NC(=O)C1[CH]CCC1 + [CH]=NO	403
C-H	NC(=O)[C]1CCCC1C=NO + hydrogen atom, [H]	382
C-C	N[C]=O + ON=CC1[CH]CCC1	365
O-H	NC(=O)C1CCCC1C=N[O] + hydrogen atom, [H]	353
C-H	NC(=O)C1CCC[C]1C=NO + hydrogen atom, [H]	343
N-O	[N]=CC1CCCC1C(N)=O + hydroxyl radical, [OH]	262

NC(=O)C1CCCCC1OC(=O)c1cccc2cnccc12

bond	radicals formed	bond dissociation enthalpy (kJ/mol)
C-H	NC(=O)C1CCCCC1OC(=O)c1c[c]cc2cnccc12 + hydrogen atom, [H]	475
C-H	NC(=O)C1CCCCC1OC(=O)c1cc[c]c2cnccc12 + hydrogen atom, [H]	475
C-H	NC(=O)C1CCCCC1OC(=O)c1[c]ccc2cnccc12 + hydrogen atom, [H]	473
C-H	NC(=O)C1CCCCC1OC(=O)c1cccc2cnc[c]c12 + hydrogen atom, [H]	473
N-H	[NH]C(=O)C1CCCCC1OC(=O)c1cccc2cnccc12 + hydrogen atom, [H]	471
C-H	NC(=O)C1CCCCC1OC(=O)c1cccc2cn[c]cc12 + hydrogen atom, [H]	456
C-H	NC(=O)C1CCCCC1OC(=O)c1cccc2[c]nccc12 + hydrogen atom, [H]	444
C-C	NC(=O)C1CCCCC1O[C]=O + [c]1cccc2cnccc12	443
C-H	NC(=O)C1CCC[CH]C1OC(=O)c1cccc2cnccc12 + hydrogen atom, [H]	419
C-H	NC(=O)C1[CH]CCCC1OC(=O)c1cccc2cnccc12 + hydrogen atom, [H]	417
C-H	NC(=O)C1C[CH]CCC1OC(=O)c1cccc2cnccc12 + hydrogen atom, [H]	416
C-N	amino radical, [NH2] + O=[C]C1CCCCC1OC(=O)c1cccc2cnccc12	416
C-H	NC(=O)C1CC[CH]CC1OC(=O)c1cccc2cnccc12 + hydrogen atom, [H]	415
C-O	NC(=O)C1CCCCC1[O] + O=[C]c1cccc2cnccc12	413
C-H	NC(=O)C1CCCC[C]1OC(=O)c1cccc2cnccc12 + hydrogen atom, [H]	410
C-O	NC(=O)C1[CH]CCCC1 + [O]C(=O)c1cccc2cnccc12	384
C-H	NC(=O)[C]1CCCCC1OC(=O)c1cccc2cnccc12 + hydrogen atom, [H]	383
C-C	N[C]=O + O=C(OC1[CH]CCCC1)c1cccc2cnccc12	366

NC(=O)C1CCCCC1OCc1ccoc1

bond	radicals formed	bond dissociation enthalpy (kJ/mol)
C-H	NC(=O)C1CCCCC1OCc1[c]coc1 + hydrogen atom, [H]	503
C-H	NC(=O)C1CCCCC1OCc1[c]occ1 + hydrogen atom, [H]	502
C-H	NC(=O)C1CCCCC1OCc1c[c]oc1 + hydrogen atom, [H]	501
N-H	[NH]C(=O)C1CCCCC1OCc1ccoc1 + hydrogen atom, [H]	471
C-C	[CH2]OC1CCCCC1C(N)=O + [c]1ccoc1	444
C-N	amino radical, [NH2] + O=[C]C1CCCCC1OCc1ccoc1	419
C-H	NC(=O)C1CCC[CH]C1OCc1ccoc1 + hydrogen atom, [H]	417
C-H	NC(=O)C1CC[CH]CC1OCc1ccoc1 + hydrogen atom, [H]	416
C-H	NC(=O)C1[CH]CCCC1OCc1ccoc1 + hydrogen atom, [H]	415
C-H	NC(=O)C1C[CH]CCC1OCc1ccoc1 + hydrogen atom, [H]	415
C-H	NC(=O)C1CCCC[C]1OCc1ccoc1 + hydrogen atom, [H]	399
C-H	NC(=O)[C]1CCCCC1OCc1ccoc1 + hydrogen atom, [H]	389
C-O	NC(=O)C1[CH]CCCC1 + [O]Cc1ccoc1	375
C-C	N[C]=O + [CH]1CCCCC1OCc1ccoc1	368
C-H	NC(=O)C1CCCCC1O[CH]c1ccoc1 + hydrogen atom, [H]	358
C-O	NC(=O)C1CCCCC1[O] + [CH2]c1ccoc1	309